## Calculated conformers of N#Cc1ccc(CO/C=C\C(=O)O)cc1 (isolated molecules, atoms numbered as in the SMILES, hydrogens last, machine-learned potential, ±0.4 kJ/mol)

conformer: shape | ΔE (kJ/mol)
- 1: C5-C6-C7-O8 -156°; C6-C7-O8-C9 77°; C7-O8-C9-C10 -154°; C9-C10-C11-O12 11°; C10-C11-O13-H22 -179° | 0.00
- 2: C5-C6-C7-O8 -24°; C6-C7-O8-C9 -76°; C7-O8-C9-C10 162°; C9-C10-C11-O12 173°; C10-C11-O13-H22 -180° | 3.53
- 3: C5-C6-C7-O8 147°; C6-C7-O8-C9 -63°; C7-O8-C9-C10 -14°; C9-C10-C11-O12 -21°; C10-C11-O13-H22 177° | 3.91
- 4: C5-C6-C7-O8 1°; C6-C7-O8-C9 -178°; C7-O8-C9-C10 -178°; C9-C10-C11-O12 180°; C10-C11-O13-H22 180° | 4.97